Calculated bonds broken and formed (gas phase, 298.15 K, bond dissociation enthalpies in kcal/mol, ±0.6 kcal/mol):

COC(=O)N(Cc1nnns1)C1CCCN1 + CCl → C + COC(=O)N(Cc1nnns1)C1CCC(Cl)N1
Broken: H-C in COC(=O)N(Cc1nnns1)C1CCCN1 91.7, C-Cl in CCl 83.6
Formed: H-C in C 104.7, C-Cl in COC(=O)N(Cc1nnns1)C1CCC(Cl)N1 81.3
ΔH = 175.3 - 186.0 = -10.7 kcal/mol

COC(=O)N1CC1C + ClCl → COC(=O)N1CC1CCl + Cl
Broken: C-H in COC(=O)N1CC1C 100.4, Cl-Cl in ClCl 57.8
Formed: C-Cl in COC(=O)N1CC1CCl 82.5, H-Cl in Cl 103.0
ΔH = 158.2 - 185.5 = -27.3 kcal/mol